Proton affinities (computed, isolated molecules, 298.15 K, from a machine-learned potential, ±2 kJ/mol)

O=S(=O)(CBr)NCF

ion formed: atom, proton affinity (kJ/mol)
O=S(=[OH+])(CBr)NCF: O, 765.0

COC(=O)OCCC#N

COC(=[OH+])OCCC#N: O, 822.2
COC(=O)OCCC#[NH+]: N, 794.3
C[OH+]C(=O)OCCC#N: O, 742.9
COC(=O)[OH+]CCC#N: O, 724.3

CC(=O)Oc1ccnc(C(C)=O)n1

CC(=O)Oc1cc[nH+]c(C(C)=O)n1: N, 930.8
CC(=O)Oc1ccnc(C(C)=O)[nH+]1: N, 927.8
CC(=O)Oc1ccnc(C(C)=[OH+])n1: O, 875.5

C=CCC(C)CC=O

C=CCC(C)CC=[OH+]: O, 821.5

O=CC1CCC(Br)C(F)C1

[OH+]=CC1CCC(Br)C(F)C1: O, 802.0

Oc1cccc(CC2CO2)c1

Oc1cccc(CC2C[OH+]2)c1: O, 842.9
[OH2+]c1cccc(CC2CO2)c1: O, 761.5